# Computed proton affinities (gas phase, 298.15 K, ±0.5 kcal/mol)

## CC#Cc1cccnc1-c1ccc(C)cc1

ion formed: atom; proton affinity (kcal/mol)
- CC#Cc1ccc[nH+]c1-c1ccc(C)cc1: N; 232.8

## CC#Cc1cccnc1C#CC

- CC#Cc1ccc[nH+]c1C#CC: N; 230.3

## CC#Cc1ncccc1CC

- CC#Cc1[nH+]cccc1CC: N; 231.5

## CC(=O)Cc1ccccn1

- CC(=O)Cc1cccc[nH+]1: N; 231.7

## CC(=O)Cc1cccnc1Cc1ccccc1

- CC(=O)Cc1ccc[nH+]c1Cc1ccccc1: N; 234.3
- CC(=[OH+])Cc1cccnc1Cc1ccccc1: O; 207.3

## CC(=O)Cc1cccnc1Cl

- CC(=O)Cc1ccc[nH+]c1Cl: N; 220.4
- CC(=[OH+])Cc1cccnc1Cl: O; 199.8